# Acidities (calculated, gas phase, 298.15 K, ±2 kJ/mol)

## OCC#CCC1CC1

| ion formed | atom | deprotonation enthalpy (kJ/mol) |
| --- | --- | --- |
| [O-]CC#CCC1CC1 | O | 1554.3 |

## CC(C)c1ccc2cccc(S(C)(=O)=O)c2c1

| ion formed | atom | deprotonation enthalpy (kJ/mol) |
| --- | --- | --- |
| [CH2-]S(=O)(=O)c1cccc2ccc(C(C)C)cc12 | C | 1513.5 |